Computed positions (Å) and forces (eV/Å, ±0.009), distorted molecules. Atoms in the order of the SMILES, hydrogens last

# COC[C@@H]1C(=O)NC(=O)[C@H]1CCO

Energy above the relaxed shape: 2.521 eV

atom x y z Fx Fy Fz
C1 2.818 -1.715 -0.147 -0.382 8.589 -2.252
O2 1.429 -1.171 -0.271 2.672 -0.689 0.618
C3 1.507 0.199 -0.634 -4.221 -1.215 -2.389
C4 -0.100 0.580 -0.763 6.333 5.650 4.869
C5 -0.012 2.133 -1.225 -4.431 -5.535 6.169
O6 0.444 2.593 -2.147 3.650 3.092 -6.253
N7 -0.793 2.745 -0.293 -1.207 3.664 2.241
C8 -1.225 2.006 0.843 0.073 0.963 -1.071
O9 -1.830 2.478 1.774 0.265 -0.131 -0.346
C10 -0.825 0.585 0.613 3.249 -0.079 -0.370
C11 -1.982 -0.311 0.648 -3.310 -0.720 1.727
C12 -1.727 -1.801 0.791 4.240 0.886 -0.284
O13 -1.109 -2.287 -0.399 2.021 -0.172 -0.841
H14 3.364 -1.019 0.542 -0.476 -0.920 -0.081
H15 2.850 -2.632 0.117 -0.246 -6.118 1.824
H16 3.330 -1.514 -1.111 -0.381 -0.578 0.284
H17 1.991 0.853 0.046 0.571 0.340 0.956
H18 1.912 0.302 -1.664 0.095 0.024 0.677
H19 -0.554 0.060 -1.418 -2.876 -3.820 -4.764
H20 -0.934 3.814 -0.257 0.369 -2.418 -0.232
H21 -0.005 0.372 1.399 -1.505 -0.041 -0.797
H22 -2.674 -0.135 -0.217 0.648 -0.024 0.617
H23 -2.543 -0.010 1.582 0.146 -0.253 -0.907
H24 -2.541 -2.452 0.922 -1.333 -0.246 0.546
H25 -0.937 -1.912 1.613 -1.404 -0.068 -0.517
H26 -0.104 -2.084 -0.453 -2.559 -0.180 0.578

# CC[C@@H]1CC[C@H]1COC

Energy above the relaxed shape: 0.504 eV

atom x y z Fx Fy Fz
C1 -1.735 1.918 1.772 1.524 0.010 0.522
C2 -0.482 1.072 1.449 -1.807 0.373 -1.747
C3 -0.740 0.073 0.336 -1.668 -0.080 -0.258
C4 -1.789 -1.074 0.585 1.801 -0.822 3.361
C5 -0.861 -2.038 -0.187 -0.564 0.980 -1.788
C6 0.265 -1.023 -0.019 1.682 0.614 -0.250
C7 1.199 -0.713 -1.213 -0.281 -1.910 0.735
O8 2.054 0.332 -0.871 -0.742 0.318 0.777
C9 2.897 0.674 -1.896 1.005 -0.283 -1.969
H10 -2.044 2.477 0.916 -0.226 0.367 -0.591
H11 -2.535 1.277 2.075 -0.580 -0.303 0.314
H12 -1.486 2.634 2.576 -0.317 -0.352 -0.294
H13 0.313 1.696 1.138 0.956 0.782 -0.216
H14 -0.185 0.546 2.286 0.693 -1.069 1.920
H15 -1.100 0.603 -0.564 0.480 -0.065 0.078
H16 -2.812 -0.990 0.324 -0.869 0.211 -0.380
H17 -1.721 -1.357 1.740 -0.328 0.555 -2.192
H18 -0.681 -3.035 0.143 -0.073 -0.674 0.379
H19 -1.178 -2.063 -1.264 0.274 -0.119 0.802
H20 0.898 -1.260 0.858 -0.299 0.093 -0.317
H21 1.803 -1.636 -1.464 -0.436 0.722 0.150
H22 0.577 -0.501 -2.085 0.025 0.332 -0.202
H23 2.356 0.963 -2.850 0.371 -0.125 1.009
H24 3.557 1.488 -1.585 -0.296 -0.092 0.016
H25 3.545 -0.199 -2.173 -0.321 0.537 0.138